Conformers, computed (gas phase, atoms numbered as in the SMILES, hydrogens last, ±0.004 eV)

N[C@@]1(Cl)c2coc(/C=N\c3nc(S)no3)c2C[C@@H]1[C@@H](O)CO

{"conformer": "1", "shape": "H23-N1-C2-Cl3 -49°; O6-C7-C8-N9 -172°; C8-N9-C10-N11 -100°; N11-C12-S13-H27 180°; C17-C18-C19-O20 69°; hydrogen bond N1-H···O22 2.12 Å", "energy_above_the_lowest_ev": 0.000}
{"conformer": "2", "shape": "H23-N1-C2-Cl3 78°; O6-C7-C8-N9 2°; C8-N9-C10-N11 97°; N11-C12-S13-H27 0°; C17-C18-C19-O20 63°; hydrogen bond N1-H···O22 2.23 Å", "energy_above_the_lowest_ev": 0.151}
{"conformer": "3", "shape": "H23-N1-C2-Cl3 -157°; O6-C7-C8-N9 2°; C8-N9-C10-N11 95°; N11-C12-S13-H27 180°; C17-C18-C19-O20 63°; hydrogen bond O22-H···N1 2.16 Å", "energy_above_the_lowest_ev": 0.176}
{"conformer": "4", "shape": "H23-N1-C2-Cl3 -60°; O6-C7-C8-N9 -161°; C8-N9-C10-N11 67°; N11-C12-S13-H27 -174°; C17-C18-C19-O20 167°; hydrogen bond O20-H···O22 2.21 Å", "energy_above_the_lowest_ev": 0.191}
{"conformer": "5", "shape": "H23-N1-C2-Cl3 -56°; O6-C7-C8-N9 -3°; C8-N9-C10-N11 -95°; N11-C12-S13-H27 180°; C17-C18-C19-O20 57°; hydrogen bond O20-H···O22 2.17 Å", "energy_above_the_lowest_ev": 0.246}

C[C@@H](CF)CBr

{"conformer": "1", "shape": "C1-C2-C3-F4 -176°; C1-C2-C5-Br6 -60°", "energy_above_the_lowest_ev": 0.000}
{"conformer": "2", "shape": "C1-C2-C3-F4 60°; C1-C2-C5-Br6 171°", "energy_above_the_lowest_ev": 0.008}
{"conformer": "3", "shape": "C1-C2-C3-F4 -63°; C1-C2-C5-Br6 -64°", "energy_above_the_lowest_ev": 0.039}
{"conformer": "4", "shape": "C1-C2-C3-F4 -59°; C1-C2-C5-Br6 67°", "energy_above_the_lowest_ev": 0.063}
{"conformer": "5", "shape": "C1-C2-C3-F4 53°; C1-C2-C5-Br6 -58°", "energy_above_the_lowest_ev": 0.150}

C=CN1CC[C@@H](C(=O)OC)C1

{"conformer": "1", "shape": "C1-C2-N3-C4 -13°; C5-C6-C7-O8 -7°; C6-C7-O9-C10 -179°", "energy_above_the_lowest_ev": 0.000}
{"conformer": "2", "shape": "C1-C2-N3-C4 -151°; C5-C6-C7-O8 10°; C6-C7-O9-C10 -177°", "energy_above_the_lowest_ev": 0.008}
{"conformer": "3", "shape": "C1-C2-N3-C4 12°; C5-C6-C7-O8 2°; C6-C7-O9-C10 -178°", "energy_above_the_lowest_ev": 0.021}
{"conformer": "4", "shape": "C1-C2-N3-C4 13°; C5-C6-C7-O8 116°; C6-C7-O9-C10 179°", "energy_above_the_lowest_ev": 0.028}
{"conformer": "5", "shape": "C1-C2-N3-C4 -160°; C5-C6-C7-O8 10°; C6-C7-O9-C10 -178°", "energy_above_the_lowest_ev": 0.028}

COC(=O)[C@@H]1C[C@@H](S(N)(=O)=O)S[C@@H]1C(=O)Oc1cnnnc1S

{"conformer": "1", "shape": "C1-O2-C3-O4 2°; O2-C3-C5-C6 160°; C6-C7-S8-N9 173°; C7-S8-N9-H31 123°; S12-C13-C14-O15 -99°", "energy_above_the_lowest_ev": 0.000}
{"conformer": "2", "shape": "C1-O2-C3-O4 2°; O2-C3-C5-C6 160°; C6-C7-S8-N9 173°; C7-S8-N9-H31 -107°; S12-C13-C14-O15 -101°", "energy_above_the_lowest_ev": 0.008}
{"conformer": "3", "shape": "C1-O2-C3-O4 0°; O2-C3-C5-C6 -42°; C6-C7-S8-N9 -69°; C7-S8-N9-H31 120°; S12-C13-C14-O15 -82°", "energy_above_the_lowest_ev": 0.014}
{"conformer": "4", "shape": "C1-O2-C3-O4 0°; O2-C3-C5-C6 -37°; C6-C7-S8-N9 173°; C7-S8-N9-H31 124°; S12-C13-C14-O15 90°", "energy_above_the_lowest_ev": 0.014}
{"conformer": "5", "shape": "C1-O2-C3-O4 -1°; O2-C3-C5-C6 -31°; C6-C7-S8-N9 170°; C7-S8-N9-H31 71°; S12-C13-C14-O15 -91°", "energy_above_the_lowest_ev": 0.026}

N#Cc1ccc(C[C@@H](C(=O)O)c2cccs2)cc1

{"conformer": "1", "shape": "C5-C6-C7-C8 -80°; C6-C7-C8-C9 -180°; C7-C8-C9-O10 34°; C8-C9-O11-H24 -177°; C7-C8-C12-C13 -72°", "energy_above_the_lowest_ev": 0.000}
{"conformer": "2", "shape": "C5-C6-C7-C8 91°; C6-C7-C8-C9 175°; C7-C8-C9-O10 26°; C8-C9-O11-H24 -177°; C7-C8-C12-C13 109°", "energy_above_the_lowest_ev": 0.003}
{"conformer": "3", "shape": "C5-C6-C7-C8 84°; C6-C7-C8-C9 68°; C7-C8-C9-O10 35°; C8-C9-O11-H24 -177°; C7-C8-C12-C13 -68°", "energy_above_the_lowest_ev": 0.005}
{"conformer": "4", "shape": "C5-C6-C7-C8 82°; C6-C7-C8-C9 67°; C7-C8-C9-O10 35°; C8-C9-O11-H24 -177°; C7-C8-C12-C13 119°", "energy_above_the_lowest_ev": 0.007}
{"conformer": "5", "shape": "C5-C6-C7-C8 86°; C6-C7-C8-C9 -84°; C7-C8-C9-O10 4°; C8-C9-O11-H24 180°; C7-C8-C12-C13 91°", "energy_above_the_lowest_ev": 0.070}

CC#CCOCC(F)F

{"conformer": "1", "shape": "C3-C4-O5-C6 64°; C4-O5-C6-C7 176°; O5-C6-C7-F8 173°", "energy_above_the_lowest_ev": 0.000}
{"conformer": "2", "shape": "C3-C4-O5-C6 -64°; C4-O5-C6-C7 -179°; O5-C6-C7-F8 69°", "energy_above_the_lowest_ev": 0.000}
{"conformer": "3", "shape": "C3-C4-O5-C6 -64°; C4-O5-C6-C7 -90°; O5-C6-C7-F8 69°", "energy_above_the_lowest_ev": 0.012}
{"conformer": "4", "shape": "C3-C4-O5-C6 -64°; C4-O5-C6-C7 179°; O5-C6-C7-F8 -71°", "energy_above_the_lowest_ev": 0.012}
{"conformer": "5", "shape": "C3-C4-O5-C6 -53°; C4-O5-C6-C7 -64°; O5-C6-C7-F8 -58°", "energy_above_the_lowest_ev": 0.064}